## Heats of reaction (computed, isolated molecules, 298.15 K, from a machine-learned potential, ±0.03 eV)

reaction	type	ΔH (eV)
CC(=O)OCOC(C)=O + C ⇌ CC + CC(=O)OCOC=O	exchange of groups with methane	0.452
CC(=O)OCOC(C)=O + ClCl ⇌ CC(=O)OC(Cl)OC(C)=O + Cl	chlorination of a saturated carbon	-1.209